**Calculated reaction enthalpies from bond strengths (gas phase, 298.15 K, bond dissociation enthalpies in kcal/mol, machine-learned potential, ±0.6 kcal/mol)**

CC(C)C(N)C(=O)OCC=O + hydrogen chloride (Cl) → chloromethane (CCl) + CCC(N)C(=O)OCC=O; broken C-C in CC(C)C(N)C(=O)OCC=O 88.8, Cl-H in hydrogen chloride (Cl) 103.0; formed C-Cl in chloromethane (CCl) 83.6, C-H in CCC(N)C(=O)OCC=O 99.9; ΔH 191.8 - 183.5 = 8.3 kcal/mol

CC(=O)Oc1nc(C(F)(F)F)c[nH]1 + hydrogen bromide (Br) → CC(=O)Br + Oc1nc(C(F)(F)F)c[nH]1; broken C-O in CC(=O)Oc1nc(C(F)(F)F)c[nH]1 68.5, Br-H in hydrogen bromide (Br) 87.2; formed C-Br in CC(=O)Br 69.3, O-H in Oc1nc(C(F)(F)F)c[nH]1 81.9; ΔH 155.7 - 151.2 = 4.5 kcal/mol

COC(=O)CN(C)C(=O)CCCl + chloromethane (CCl) → methyl acetate (COC(C)=O) + CN(CCl)C(=O)CCCl; broken C-C in COC(=O)CN(C)C(=O)CCCl 85.5, C-Cl in chloromethane (CCl) 83.6; formed C-C in methyl acetate (COC(C)=O) 94.5, C-Cl in CN(CCl)C(=O)CCCl 77.8; ΔH 169.1 - 172.3 = -3.2 kcal/mol

CP(C)(=O)c1ccc(O)o1 + hydrogen fluoride (F) → CP(C)(=O)c1ccc(F)o1 + water (O); broken C-O in CP(C)(=O)c1ccc(O)o1 118.1, F-H in hydrogen fluoride (F) 136.3; formed C-F in CP(C)(=O)c1ccc(F)o1 130.5, O-H in water (O) 118.6; ΔH 254.4 - 249.1 = 5.3 kcal/mol